## Conformers of O=[N+]([O-])[C@@H]1SCOC[C@H]1[C@H](O)c1ncncn1 (calculated, gas phase, atoms numbered as in the SMILES, hydrogens last, machine-learned potential, ±0.004 eV)

conformer: shape | energy above the lowest (eV)
- 1: O1-N2-C4-S5 84°; C8-C9-C10-O11 -170°; C9-C10-O11-H25 -114°; C9-C10-C12-N13 102°; N2 on C4 axial; C10 on C9 axial; hydrogen bond O11-H···N13 2.04 Å | 0.000
- 2: O1-N2-C4-S5 -101°; C8-C9-C10-O11 63°; C9-C10-O11-H25 -132°; C9-C10-C12-N13 -54°; N2 on C4 equatorial; C10 on C9 equatorial; hydrogen bond O11-H···N17 2.01 Å | 0.026
- 3: O1-N2-C4-S5 75°; C8-C9-C10-O11 59°; C9-C10-O11-H25 -129°; C9-C10-C12-N13 125°; hydrogen bond O11-H···N13 2.01 Å | 0.065
- 4: O1-N2-C4-S5 -170°; C8-C9-C10-O11 -45°; C9-C10-O11-H25 -97°; C9-C10-C12-N13 97°; hydrogen bond O11-H···N13 2.06 Å | 0.083
- 5: O1-N2-C4-S5 50°; C8-C9-C10-O11 67°; C9-C10-O11-H25 -57°; C9-C10-C12-N13 -78°; N2 on C4 axial; C10 on C9 axial; hydrogen bond O11-H···O7 2.28 Å | 0.089